**Computed bond strengths (gas phase, 298.15 K, ±0.5 kcal/mol)**

**CCc1cnc(C)nc1**

bond: radicals formed | bond dissociation enthalpy (kcal/mol)
C-C: methyl radical ([CH3]) + [CH2]c1cnc(C)nc1 | 78.2
C-H: C[CH]c1cnc(C)nc1 + hydrogen atom ([H]) | 88.0
C-H: [CH2]c1ncc(CC)cn1 + hydrogen atom ([H]) | 92.2
C-H: [CH2]Cc1cnc(C)nc1 + hydrogen atom ([H]) | 101.8
C-C: CCc1cn[c]nc1 + methyl radical ([CH3]) | 102.7
C-C: ethyl radical ([CH2]C) + Cc1nc[c]cn1 | 104.4
C-H: CCc1[c]nc(C)nc1 + hydrogen atom ([H]) | 105.4

**CC(=O)CC1CCC(C#N)C1=O**

C-C: [CH2]C(C)=O + N#CC1CC[CH]C1=O | 78.4
C-C: acetyl radical (C[C]=O) + [CH2]C1CCC(C#N)C1=O | 86.4
C-C: methyl radical ([CH3]) + N#CC1CCC(C[C]=O)C1=O | 86.7
C-H: CC(=O)CC1CC[C](C#N)C1=O + hydrogen atom ([H]) | 87.1
C-H: CC(=O)C[C]1CCC(C#N)C1=O + hydrogen atom ([H]) | 89.2
C-H: CC(=O)[CH]C1CCC(C#N)C1=O + hydrogen atom ([H]) | 93.6
C-H: [CH2]C(=O)CC1CCC(C#N)C1=O + hydrogen atom ([H]) | 96.4
C-H: CC(=O)CC1[CH]CC(C#N)C1=O + hydrogen atom ([H]) | 99.2
C-H: CC(=O)CC1C[CH]C(C#N)C1=O + hydrogen atom ([H]) | 99.9
C-C: CC(=O)CC1CC[CH]C1=O + [C]#N | 110.3

**CC#Cc1cc(=O)cco1**

C-H: [CH2]C#Cc1cc(=O)cco1 + hydrogen atom ([H]) | 89.0
C-H: CC#Cc1cc(=O)c[c]o1 + hydrogen atom ([H]) | 112.7
C-H: CC#Cc1cc(=O)[c]co1 + hydrogen atom ([H]) | 116.5
C-H: CC#Cc1[c]c(=O)cco1 + hydrogen atom ([H]) | 116.7
C-C: methyl radical ([CH3]) + [C]#Cc1cc(=O)cco1 | 126.7
C-C: [C]#CC + O=c1c[c]occ1 | 138.8